Bonds broken and formed, calculated (gas phase, 298.15 K, bond dissociation enthalpies in kJ/mol, machine-learned potential, ±2 kJ/mol)

CC(Cl)c1ccc(Cl)cc1 + Br → CC(Br)c1ccc(Cl)cc1 + Cl; broken C-Cl in CC(Cl)c1ccc(Cl)cc1 300.6, Br-H in Br 364.7; formed C-Br in CC(Br)c1ccc(Cl)cc1 243.1, Cl-H in Cl 431.1; ΔH 665.3 - 674.2 = -8.9 kJ/mol